Reaction enthalpies from bond strengths, calculated (gas phase, 298.15 K, bond dissociation enthalpies in kJ/mol, ±2 kJ/mol)

CC(=O)NN1CCC(C)C1 + Br → CBr + CC1CCN(NC=O)C1; broken C-C in CC(=O)NN1CCC(C)C1 366, Br-H in Br 365; formed C-Br in CBr 294, C-H in CC1CCN(NC=O)C1 391; ΔH 731 - 685 = 46 kJ/mol